Tree of single atoms of Cl and Na, Na8Cl4, computed

Start (Å):
Na 0.09 -0.01 -0.05
Na -0.09 2.75 0.05
Na -0.03 5.58 0.04
Na -0.05 8.41 -0.05
Na 0.06 11.12 -0.02
Na -0.08 13.97 -0.04
Cl -5.94 6.03 -0.02
Cl -3.03 4.85 0.06
Cl 3.05 5.07 0.03
Cl 6.00 5.95 -0.01
Na -3.96 10.98 -0.03
Na 4.01 10.96 0.10

Relaxed: Na5Cl2 and Na3Cl2
Energy released: 12.8 eV, ±2%

Heated to 2200 K, 1.5 ps at each temperature: Na3Cl2, Na2Cl2, Na2 and Na